Reaction thermochemistry, calculated (gas phase, 298.15 K, from a machine-learned potential, ±0.7 kcal/mol)

reaction: type; reaction enthalpy (kcal/mol); ΔG (kcal/mol)
CC(=O)C1(C#N)CCNCC1 + ClCl → CC(=O)C1(C#N)CCNC(Cl)C1 + Cl: chlorination of a saturated carbon; -34.4; -33.2
CC(=O)C1(C#N)CCNCC1 + C#N → CC(O)(C#N)C1(C#N)CCNCC1: addition of hydrogen cyanide to the carbonyl group; -9.8; 2.0
CC(=O)C1(C#N)CCNCC1 + CN → CN=C(C)C1(C#N)CCNCC1 + O: imine formation with methylamine; -1.6; -0.3
CC(=O)C1(C#N)CCNCC1 + O → CC(=O)C1(C(N)=O)CCNCC1: addition of water to the C≡N bond; -18.3; -6.3
CC(=O)C1(C(=O)O)CCCCC1 + CO → COC(C)(O)C1(C(=O)O)CCCCC1: addition of methanol to the carbonyl group; -9.7; 4.8
CC(=O)C1(C(=O)O)CCCCC1 → CC(=O)C1CCCCC1 + O=C=O: loss of carbon dioxide; -6.8; -18.3
CC(=O)C1(C(=O)O)CCCCC1 + CO → COC(=O)C1(C(C)=O)CCCCC1 + O: esterification with methanol; -5.4; -4.1
CC(=O)C1(C(=O)O)CCCCC1 + C#N → CC(O)(C#N)C1(C(=O)O)CCCCC1: addition of hydrogen cyanide to the carbonyl group; -10.3; 2.1